Geometry, calculated (gas phase, Å, at the energy minimum)

C#CCc1cc(OC(F)(F)F)no1, C7H4F3NO2:

Rotational constants (GHz): 2.323, 0.363, 0.333

17
C#CCc1cc(OC(F)(F)F)no1 C7H4F3NO2
H 0.1118 1.4243 -4.6586
C -0.3881 -0.1455 -3.1041
O 0.6580 1.0951 2.0677
C 0.1658 0.4538 -0.2230
O -0.6619 -1.5417 0.2749
H 0.5005 1.3265 -0.7496
H -1.7651 -1.4043 -2.1399
F 1.2081 1.7984 4.0205
F -0.5100 0.5177 3.8799
C 0.6948 0.7587 3.3910
C 0.1809 0.1942 1.1694
H -0.1520 -2.0695 -2.2980
C -0.1217 0.6916 -3.9268
C -0.7049 -1.1510 -2.0951
F 1.4608 -0.2960 3.6155
C -0.3765 -0.6815 -0.7188
N -0.3005 -0.9709 1.4949

C#CCc1cc([S@@](C)=O)on1, C7H7NO2S:

Rotational constants (GHz): 1.967, 0.530, 0.463

18
C#CCc1cc([S@@](C)=O)on1 C7H7NO2S
C 0.7378 -0.0048 0.2525
C -0.2432 1.0556 2.4525
H -0.1876 -2.2814 -3.7562
H -1.1459 0.8662 3.0314
C -0.2453 3.5303 1.4613
O 2.0267 -0.8997 -2.3624
H -0.2434 4.5142 1.0625
H -0.7033 -0.7910 -2.9076
C -0.1501 0.0280 1.3662
C -0.2526 2.4167 1.9190
H -1.1902 -2.4045 -2.2798
H 0.6068 0.9411 3.1272
C -0.4179 -1.8340 -2.7927
N -0.9510 -1.0058 1.3912
S 1.0926 -1.9048 -1.8210
O -0.6085 -1.7784 0.2732
H 1.4911 0.7012 -0.0438
C 0.3839 -1.1489 -0.3734

C#CCc1cc([Si](C)(C)C)no1, C9H13NOSi:

Rotational constants (GHz): 1.529, 0.420, 0.368

25
C#CCc1cc([Si](C)(C)C)no1 C9H13NOSi
C 2.0809 -1.5333 2.0514
O -2.3059 -0.7640 0.8881
C -3.5623 0.0351 -0.9955
H 3.5802 -0.3672 -0.6809
H -4.0404 -0.9383 -1.1156
C 2.4984 -0.4418 -0.8002
C 2.0138 1.4908 1.5207
H 2.2734 -1.4214 -1.2230
C -2.2534 -0.1465 -0.3013
C -3.4107 0.6759 -2.2985
Si 1.6344 -0.2010 0.8352
H 1.4879 -1.4349 2.9604
H 1.8868 -2.5218 1.6349
N -0.9985 -0.8586 1.3955
H 3.1365 -1.4773 2.3204
C -0.9762 0.1767 -0.6100
H -4.2226 0.6331 -0.3652
H 1.6985 2.2769 0.8337
H 2.1927 0.3145 -1.5248
H -3.1740 1.6706 -4.3204
C -0.2143 -0.2983 0.5040
H 3.0853 1.6055 1.6926
H 1.5008 1.6480 2.4698
C -3.2795 1.2047 -3.3722
H -0.6317 0.6728 -1.4990

C#Cc1cc(Br)no1, C5H2BrNO:

Rotational constants (GHz): 6.800, 0.608, 0.558

10
C#Cc1cc(Br)no1 C5H2BrNO
N -1.1687 0.0437 -1.7756
H -1.1303 0.0170 1.5290
O 0.1835 0.0020 -1.4604
C 1.6345 -0.0494 0.4054
C -1.7841 0.0519 -0.6226
H 3.7341 -0.0975 1.2591
C -0.8993 0.0180 0.4813
C 0.3206 -0.0122 -0.1161
Br -3.6403 0.1027 -0.5611
C 2.7498 -0.0761 0.8609